**Computed conformers (isolated molecules, atoms numbered as in the SMILES, hydrogens last, from a machine-learned potential, ±0.1 kcal/mol)**

CC(C)(C)N1CS[C@H]2CCC[C@@H](C(F)(F)F)[C@@H]21:

conformer,shape,energy above the lowest (kcal/mol)
1,C1-C2-N5-C6 -54°; C11-C12-C13-F14 -180°; S7 on C8 equatorial; C13 on C12 equatorial; N5 on C17 equatorial,0.00
2,C1-C2-N5-C6 38°; C11-C12-C13-F14 -175°; S7 on C8 equatorial; C13 on C12 equatorial; N5 on C17 equatorial,0.77
3,C1-C2-N5-C6 -177°; C11-C12-C13-F14 -172°,3.56
4,C1-C2-N5-C6 165°; C11-C12-C13-F14 -178°,5.29
5,C1-C2-N5-C6 -74°; C11-C12-C13-F14 -58°,6.07

CC(C)(C)N1CSC[C@H](/C=C/c2ccccc2)[C@@H]1C(=O)O:

conformer,shape,energy above the lowest (kcal/mol)
1,C1-C2-N5-C6 31°; C8-C9-C10-C11 126°; C10-C11-C12-C13 -9°; C9-C18-C19-O20 -41°; C18-C19-O21-H44 176°,0.00
2,C1-C2-N5-C6 -81°; C8-C9-C10-C11 8°; C10-C11-C12-C13 13°; C9-C18-C19-O20 57°; C18-C19-O21-H44 -4°; hydrogen bond O21-H···N5 1.89 Å,0.78
3,C1-C2-N5-C6 53°; C8-C9-C10-C11 127°; C10-C11-C12-C13 -163°; C9-C18-C19-O20 -60°; C18-C19-O21-H44 -180°; C2 on N5 equatorial; C10 on C9 equatorial; C19 on C18 axial,1.18
4,C1-C2-N5-C6 -86°; C8-C9-C10-C11 141°; C10-C11-C12-C13 -176°; C9-C18-C19-O20 72°; C18-C19-O21-H44 175°,3.54

CC(C)(C)N1CSC[C@H](/C=C\c2ccccc2)[C@@H]1C(=O)O:

conformer,shape,energy above the lowest (kcal/mol)
1,C1-C2-N5-C6 53°; C8-C9-C10-C11 169°; C10-C11-C12-C13 -55°; C9-C18-C19-O20 -60°; C18-C19-O21-H44 180°; C2 on N5 equatorial; C10 on C9 equatorial; C19 on C18 axial,0.00
2,C1-C2-N5-C6 49°; C8-C9-C10-C11 -158°; C10-C11-C12-C13 -89°; C9-C18-C19-O20 37°; C18-C19-O21-H44 12°; hydrogen bond O21-H···N5 1.89 Å,1.75
3,C1-C2-N5-C6 -175°; C8-C9-C10-C11 3°; C10-C11-C12-C13 -71°; C9-C18-C19-O20 23°; C18-C19-O21-H44 9°; C2 on N5 axial; C10 on C9 equatorial; C19 on C18 axial; hydrogen bond O21-H···N5 1.93 Å,3.08
4,C1-C2-N5-C6 173°; C8-C9-C10-C11 -10°; C10-C11-C12-C13 -75°; C9-C18-C19-O20 76°; C18-C19-O21-H44 -7°; hydrogen bond O21-H···N5 1.94 Å,3.42